Computed reaction energies (gas phase, 298.15 K, from a machine-learned potential, ±0.03 eV):

| reaction | type | ΔH (eV) |
| --- | --- | --- |
| acetic acid (CC(=O)O) + Nc1ncco1 = CC(=O)Nc1ncco1 + water (O) | reverse of the hydrolysis of the C(=O)-N bond | 0.057 |
| CC(=O)Nc1ncc(Cl)o1 + hydrogen chloride (Cl) = CC(=O)Nc1ncco1 + chlorine (ClCl) | reverse of the chlorination of the aromatic ring | 1.068 |
| hydrogen cyanide (C#N) + CC(=O)Oc1coc(C)n1 = CC(=O)Oc1coc(C#N)n1 + methane (C) | reverse of the exchange of groups with methane | 0.104 |
| ethane (CC) + N#Cc1nc(OC=O)co1 = CC(=O)Oc1coc(C#N)n1 + methane (C) | reverse of the exchange of groups with methane | -0.478 |
| CC(=O)Oc1coc(C)n1 + propane (CCC) = CC(=O)Oc1coc(C(C)C)n1 + methane (C) | reverse of the exchange of groups with methane | -0.168 |
| CC(=O)Oc1coc(C(C)(C)Cl)n1 + hydrogen chloride (Cl) = CC(=O)Oc1coc(C(C)C)n1 + chlorine (ClCl) | reverse of the chlorination of a saturated carbon | 1.287 |
| ethane (CC) + O=COc1coc(C(F)(F)F)n1 = CC(=O)Oc1coc(C(F)(F)F)n1 + methane (C) | reverse of the exchange of groups with methane | -0.472 |
| CC(=O)Oc1nc(C(F)(F)F)oc1Cl + hydrogen chloride (Cl) = CC(=O)Oc1coc(C(F)(F)F)n1 + chlorine (ClCl) | reverse of the chlorination of the aromatic ring | 0.960 |
| CC(=O)Oc1nc(C(N)=O)oc1Cl + hydrogen chloride (Cl) = CC(=O)Oc1coc(C(N)=O)n1 + chlorine (ClCl) | reverse of the chlorination of the aromatic ring | 0.982 |
| NC(=O)c1nc(OC(=O)CCl)co1 + hydrogen chloride (Cl) = CC(=O)Oc1coc(C(N)=O)n1 + chlorine (ClCl) | reverse of the chlorination of a saturated carbon | 0.953 |
| acetic acid (CC(=O)O) + Oc1coc(Cc2ccccc2)n1 = CC(=O)Oc1coc(Cc2ccccc2)n1 + water (O) | reverse of the hydrolysis of the C(=O)-O bond | 0.081 |
| CC(=O)Oc1coc(C(Cl)c2ccccc2)n1 + hydrogen chloride (Cl) = CC(=O)Oc1coc(Cc2ccccc2)n1 + chlorine (ClCl) | reverse of the chlorination of a saturated carbon | 1.105 |
| CC(=O)Oc1nc(F)oc1[N+](=O)[O-] + water (O) = CC(=O)Oc1coc(F)n1 + nitric acid (O[N+](=O)[O-]) | reverse of the nitration of the aromatic ring with nitric acid | 0.841 |
| acetic acid (CC(=O)O) + Oc1coc(F)n1 = CC(=O)Oc1coc(F)n1 + water (O) | reverse of the hydrolysis of the C(=O)-O bond | 0.097 |
| ethane (CC) + Nc1nc(OC=O)co1 = CC(=O)Oc1coc(N)n1 + methane (C) | reverse of the exchange of groups with methane | -0.447 |
| acetic acid (CC(=O)O) + Nc1nc(O)co1 = CC(=O)Oc1coc(N)n1 + water (O) | reverse of the hydrolysis of the C(=O)-O bond | 0.090 |
| CC(=O)Oc1coc(OC(=O)CCl)n1 + hydrogen chloride (Cl) = CC(=O)Oc1coc(OC(C)=O)n1 + chlorine (ClCl) | reverse of the chlorination of a saturated carbon | 0.942 |
| acetic acid (CC(=O)O) + CC(=O)Oc1coc(O)n1 = CC(=O)Oc1coc(OC(C)=O)n1 + water (O) | reverse of the hydrolysis of the C(=O)-O bond | 0.289 |
| ethane (CC) + O=COc1coc(S)n1 = CC(=O)Oc1coc(S)n1 + methane (C) | reverse of the exchange of groups with methane | -0.458 |
| O=C(CCl)Oc1coc(S)n1 + hydrogen chloride (Cl) = CC(=O)Oc1coc(S)n1 + chlorine (ClCl) | reverse of the chlorination of a saturated carbon | 0.963 |
| acetic acid (CC(=O)O) + O=[N+]([O-])c1nc(O)co1 = CC(=O)Oc1coc([N+](=O)[O-])n1 + water (O) | reverse of the hydrolysis of the C(=O)-O bond | 0.111 |
| CC(=O)Oc1coc(N)n1 + 2 water (O) = CC(=O)Oc1coc([N+](=O)[O-])n1 + 3 hydrogen ([H][H]) | reverse of the reduction of the nitro group with hydrogen | 5.472 |
| CC(=O)Oc1nc(-c2ccc([N+](=O)[O-])cc2)co1 + water (O) = CC(=O)Oc1nc(-c2ccccc2)co1 + nitric acid (O[N+](=O)[O-]) | reverse of the nitration of the aromatic ring with nitric acid | 1.329 |
| acetic acid (CC(=O)O) + Oc1nc(-c2ccccc2)co1 = CC(=O)Oc1nc(-c2ccccc2)co1 + water (O) | reverse of the hydrolysis of the C(=O)-O bond | 0.286 |